Calculated bond strengths of O=C(Cc1ccncc1)OCO (isolated molecules, 298.15 K, machine-learned potential, ±0.02 eV):

bond: radicals formed | bond dissociation enthalpy (eV)
C-H: O=C(Cc1[c]cncc1)OCO + [H] | 4.930
O-H: [O]COC(=O)Cc1ccncc1 + [H] | 4.662
C-H: O=C(Cc1c[c]ncc1)OCO + [H] | 4.659
C-O: [CH2]OC(=O)Cc1ccncc1 + [OH] | 4.370
C-O: O=[C]Cc1ccncc1 + [O]CO | 4.294
C-H: O=C(Cc1ccncc1)O[CH]O + [H] | 4.268
C-C: [CH2]C(=O)OCO + [c]1ccncc1 | 4.229
C-O: [O]C(=O)Cc1ccncc1 + [CH2]O | 4.048
C-H: O=C([CH]c1ccncc1)OCO + [H] | 3.718
C-C: O=[C]OCO + [CH2]c1ccncc1 | 3.552